**Reaction enthalpies from bond strengths, computed (gas phase, 298.15 K, bond dissociation enthalpies in kJ/mol, from a machine-learned potential, ±1.8 kJ/mol)**

BrC1CCOC1 + ammonia, N → NC1CC(Br)CO1 + hydrogen, [H][H]
Broken: C-H in BrC1CCOC1 395.0, N-H in ammonia, N 448.6
Formed: C-N in NC1CC(Br)CO1 370.8, H-H in hydrogen, [H][H] 435.4
ΔH = 843.6 - 806.2 = 37.4 kJ/mol